**Isomers, calculated (gas phase, 298.15 K)**

C9H15N3O3S (±1.1 kJ/mol):

isomer,enthalpy above the lowest of these (kJ/mol)
CC[C@H](O)c1nc2c([nH]1)NC[C@H]2S(C)(=O)=O,0
CC[C@H](O)c1nc2c([nH]1)NC[C@@H]2S(C)(=O)=O,1

C8H10O2S2 (±2 kJ/mol):

isomer,enthalpy above the lowest of these (kJ/mol)
CS(=O)(=O)C/C=C/c1cccs1,64
COCC(=O)SCc1cccs1,55
O=C(Cc1cccs1)SCCO,5
C/C(=C\c1cccs1)S(C)(=O)=O,63
C[S@](=O)/C=C/OCc1cccs1,180
O=C(CCO)SCc1cccs1,0

C7H16O2SSi (±2 kJ/mol):

isomer,enthalpy above the lowest of these (kJ/mol)
COCC(=S)OC[Si](C)(C)C,173
CS[C@H](C[Si](C)(C)C)C(=O)O,0
C[Si](C)(C)/C=C/CS(C)(=O)=O,126

C12H18F3NOS (±1.2 kJ/mol):

isomer,enthalpy above the lowest of these (kJ/mol)
FC(F)(F)O[C@H]1C[C@@H]2C[C@H]3CCC[C@H]3S[C@@H]2CN1,19
FC(F)(F)O[C@H]1C[C@H]2C[C@H]3CCC[C@@H]3S[C@@H]2CN1,0
FC(F)(F)O[C@H]1C[C@H]2C[C@@H]3CCC[C@@H]3S[C@H]2CN1,19
FC(F)(F)O[C@H]1C[C@H]2C[C@H]3CCC[C@H]3S[C@H]2CN1,6

C11H15NO (±1 kJ/mol):

isomer,enthalpy above the lowest of these (kJ/mol)
O[C@H]1CCC[C@H](c2ccccc2)N1,11
O[C@H]1CCC[C@@H](c2ccccc2)N1,0

C9H11NOS (±2 kJ/mol):

isomer,enthalpy above the lowest of these (kJ/mol)
CC/C=N/C(=O)Cc1cccs1,26
C[S@](=O)/C=C/Cc1ccncc1,121
C[S@](=O)[C@H]1N[C@@H]1c1ccccc1,142
Nc1ccc(/C=C(\O)CS)cc1,0

C7H12O4 (±0.9 kJ/mol):

isomer,enthalpy above the lowest of these (kJ/mol)
COC(=O)[C@H]1CO[C@@H]1CCO,0
COC(=O)[C@H]1CO[C@H]1CCO,1

C5H8F2N2O2 (±0.9 kJ/mol):

isomer,enthalpy above the lowest of these (kJ/mol)
CC(=O)NC/C(=N\O)C(F)F,0
CC(=O)NC/C(=N/O)C(F)F,13